Geometry (calculated, gas phase, Å, at the energy minimum)

**C=C[C@@H](OC/C=C/N(C)C)[S@@](C)=O, C9H17NO2S**

30
C=C[C@@H](OC/C=C/N(C)C)[S@@](C)=O
C -0.880 -1.680 2.377
H 0.979 1.292 -1.747
C 3.088 -2.043 2.305
C 0.230 -0.961 2.214
H -1.574 1.243 -0.040
H -1.381 -1.730 3.333
H -3.683 1.181 -2.839
H 2.424 -2.213 3.149
C 0.352 1.309 -0.866
H -0.252 0.404 -3.393
H -1.759 0.919 -4.156
H -0.627 2.132 -3.523
S 2.174 -2.354 0.791
C 1.028 1.384 0.458
C -0.987 1.216 -0.952
H -3.529 1.465 -1.104
H 1.766 2.183 0.489
C -1.056 1.136 -3.355
O 1.381 -3.586 1.013
H 3.464 -1.022 2.284
H 0.292 1.559 1.249
O 1.792 0.205 0.775
C 0.996 -0.938 0.939
H 3.910 -2.754 2.326
H -3.036 2.724 -2.250
H -1.299 -2.251 1.559
H 0.662 -0.405 3.039
N -1.744 1.046 -2.089
C -3.065 1.642 -2.071
H 0.333 -1.102 0.083

Rotational constants (GHz): 1.208, 0.314, 0.306

**C=C[C@@H](OC/C=C\N(C)C)[S@@](C)=O, C9H17NO2S**

30
C=C[C@@H](OC/C=C\N(C)C)[S@@](C)=O
O 1.893 -0.027 -0.846
C 1.139 0.924 1.249
H -0.609 -3.127 -2.454
C -1.585 1.981 0.363
H -1.822 -2.030 -3.160
H -2.654 2.178 0.313
H 2.308 1.840 -0.276
C -0.008 0.992 1.960
H -1.601 -2.063 -1.393
H -1.325 1.346 -0.479
C 0.937 -1.035 -0.921
N -1.302 1.331 1.628
H 0.626 1.614 -0.751
H 0.887 -3.220 -0.679
H -3.156 1.740 2.485
S 0.092 -0.831 -2.555
H -1.891 2.894 2.941
H 1.986 0.560 1.818
H 3.555 -1.770 -1.073
C 2.874 -2.596 -0.934
O -0.697 0.427 -2.454
H 0.147 -0.907 -0.171
C 1.563 -2.388 -0.831
C 1.445 1.184 -0.188
C -2.101 1.838 2.729
H -1.900 1.260 3.628
H -1.053 2.936 0.269
H 0.073 0.706 3.002
C -1.102 -2.163 -2.356
H 3.281 -3.594 -0.865

Rotational constants (GHz): 0.973, 0.440, 0.367

**C=C[C@@H](OC/C=C/N(C)C)c1ccc(OC)cc1, C15H21NO2**

39
C=C[C@@H](OC/C=C/N(C)C)c1ccc(OC)cc1
H -1.621 0.680 -1.368
H 0.359 -2.818 1.503
H 0.272 -5.104 1.372
H 1.185 -0.604 0.837
C -0.451 -3.273 -0.445
H -1.149 -3.437 -2.457
C -0.630 -2.805 -1.750
H -1.273 -4.365 1.861
H -0.674 4.299 3.064
C -0.766 1.729 3.171
C 3.465 0.888 -2.120
H -1.066 2.210 4.101
C 0.513 -0.749 -1.186
C 0.680 -1.224 0.105
H 2.083 -0.003 -3.430
H 0.317 1.551 3.206
H 1.324 1.153 -0.684
H -1.252 -5.987 1.136
O -0.962 -4.506 -0.186
H -1.737 2.149 -2.346
H 3.636 1.369 -1.166
C -0.915 2.429 -0.384
H -0.536 3.436 -0.499
C 2.250 0.474 -2.471
H -1.534 0.886 0.890
C -1.119 1.620 -1.622
C 0.209 -2.481 0.489
H -1.270 0.768 3.100
C -0.787 -5.007 1.124
C -0.577 3.883 2.064
H 4.317 0.756 -2.771
O 0.091 1.353 -2.335
C -1.196 1.915 0.825
C -0.151 -1.560 -2.112
C 1.046 0.607 -1.592
H 0.485 3.879 1.784
H -0.305 -1.196 -3.120
N -1.151 2.559 2.047
H -1.112 4.525 1.367

Rotational constants (GHz): 0.466, 0.264, 0.199

**C=C[C@@H](OC/C=C/N)B(O)O, C6H12BNO3**

23
C=C[C@@H](OC/C=C/N)B(O)O
C -1.277 0.475 -2.027
O 0.656 -1.379 0.116
H -0.517 1.241 -2.122
H 0.653 -2.593 1.798
H 2.538 0.455 0.798
C 1.251 2.087 0.530
H 0.233 2.450 0.476
H 2.046 2.811 0.422
H 0.301 -0.441 4.337
H -3.250 0.195 -2.419
H -1.687 -1.521 -1.503
H 1.144 -0.287 -1.576
H 0.797 -2.010 -1.777
N -2.568 0.921 -2.278
C 1.510 0.799 0.751
O 0.311 0.027 3.500
C 0.476 -1.099 -1.275
O 0.569 -2.161 2.655
C -0.931 -0.752 -1.623
C 0.458 -0.244 0.971
B 0.451 -0.824 2.451
H -2.641 1.645 -2.972
H -0.523 0.205 0.767

Rotational constants (GHz): 1.525, 0.601, 0.539

**C=C[C@@H](OC/C=C\N)B(O)O, C6H12BNO3**

23
C=C[C@@H](OC/C=C\N)B(O)O
O -2.408 -0.298 -2.344
C 2.507 -0.651 0.385
H 0.147 -1.013 2.679
B -2.087 -0.786 -1.118
C 1.551 -1.268 1.097
N 2.525 0.674 -0.020
O -0.848 -0.822 0.950
H 0.046 -0.322 -0.861
H -0.579 3.327 -0.656
H 1.652 -2.334 1.241
C 0.354 -0.603 1.692
O -2.768 -1.832 -0.588
H -1.802 1.640 0.608
H -3.132 -0.786 -2.742
C -0.372 2.275 -0.790
H 3.437 1.085 -0.111
H -2.393 -2.034 0.277
C -1.045 1.345 -0.112
H 0.514 0.474 1.809
H 3.345 -1.227 0.014
H 1.857 1.290 0.414
C -0.883 -0.133 -0.307
H 0.382 1.998 -1.515

Rotational constants (GHz): 1.502, 0.723, 0.591